Enthalpies of homolysis (calculated, isolated molecules, 298.15 K, ±2 kJ/mol):

C=CC1CCC(C#N)CC1C(C)C:

bond,radicals formed,enthalpy of homolysis (kJ/mol)
C-C,C=CC1CC[CH]CC1C(C)C + [C]#N,505.0
C-H,[CH]=CC1CCC(C#N)CC1C(C)C + [H] (hydrogen atom),466.4
C-H,C=[C]C1CCC(C#N)CC1C(C)C + [H] (hydrogen atom),451.9
C-H,[CH2]C(C)C1CC(C#N)CCC1C=C + [H] (hydrogen atom),423.5
C-H,C=CC1C[CH]C(C#N)CC1C(C)C + [H] (hydrogen atom),419.1
C-H,C=CC1CCC(C#N)[CH]C1C(C)C + [H] (hydrogen atom),416.8
C-C,[CH]=C (vinyl radical) + CC(C)C1[CH]CCC(C#N)C1,416.7
C-H,C=CC1[CH]CC(C#N)CC1C(C)C + [H] (hydrogen atom),416.5
C-H,C=CC1CCC(C#N)C[C]1C(C)C + [H] (hydrogen atom),408.1
C-H,C=CC1CCC(C#N)CC1[C](C)C + [H] (hydrogen atom),400.1
C-H,C=CC1CC[C](C#N)CC1C(C)C + [H] (hydrogen atom),378.4
C-C,C=CC1CCC(C#N)CC1[CH]C + [CH3] (methyl radical),364.5
C-C,C=CC1[CH]CC(C#N)CC1 + C[CH]C (isopropyl radical),360.0
C-H,C=C[C]1CCC(C#N)CC1C(C)C + [H] (hydrogen atom),353.1

CS(=O)(=O)CC(N)(C#N)c1ccc(N)cc1:

bond,radicals formed,enthalpy of homolysis (kJ/mol)
C-H,CS(=O)(=O)CC(N)(C#N)c1c[c]c(N)cc1 + [H] (hydrogen atom),475.5
C-H,CS(=O)(=O)CC(N)(C#N)c1[c]cc(N)cc1 + [H] (hydrogen atom),472.6
N-H,CS(=O)(=O)CC([NH])(C#N)c1ccc(N)cc1 + [H] (hydrogen atom),442.6
C-N,CS(=O)(=O)CC(N)(C#N)c1cc[c]cc1 + [NH2] (amino radical),440.9
C-H,[CH2]S(=O)(=O)CC(N)(C#N)c1ccc(N)cc1 + [H] (hydrogen atom),438.5
C-H,CS(=O)(=O)[CH]C(N)(C#N)c1ccc(N)cc1 + [H] (hydrogen atom),430.9
C-C,CS(=O)(=O)C[C](N)c1ccc(N)cc1 + [C]#N,404.8
N-H,CS(=O)(=O)CC(N)(C#N)c1ccc([NH])cc1 + [H] (hydrogen atom),386.9
C-C,CS(=O)(=O)C[C](N)C#N + Nc1cc[c]cc1,353.0
C-S,[CH3] (methyl radical) + N#CC(N)(C[S](=O)=O)c1ccc(N)cc1,305.0
C-S,C[S](=O)=O + [CH2]C(N)(C#N)c1ccc(N)cc1,304.9
C-C,[CH2]S(C)(=O)=O + N#C[C](N)c1ccc(N)cc1,284.6
C-N,CS(=O)(=O)C[C](C#N)c1ccc(N)cc1 + [NH2] (amino radical),273.0

C[Si](C)(C)CC1CCC1:

bond,radicals formed,enthalpy of homolysis (kJ/mol)
C-H,[CH2][Si](C)(C)CC1CCC1 + [H] (hydrogen atom),422.9
C-H,C[Si](C)(C)CC1[CH]CC1 + [H] (hydrogen atom),421.0
C-H,C[Si](C)(C)CC1C[CH]C1 + [H] (hydrogen atom),418.9
C-H,C[Si](C)(C)[CH]C1CCC1 + [H] (hydrogen atom),405.4
C-H,C[Si](C)(C)C[C]1CCC1 + [H] (hydrogen atom),402.2
C-Si,[CH3] (methyl radical) + C[Si](C)CC1CCC1,388.0
C-Si,C[Si](C)C + [CH2]C1CCC1,373.4
C-C,[CH2][Si](C)(C)C + [CH]1CCC1,366.6

O=CCCC(=O)CO:

bond,radicals formed,enthalpy of homolysis (kJ/mol)
O-H,[O]CC(=O)CCC=O + [H] (hydrogen atom),449.9
C-H,O=CC[CH]C(=O)CO + [H] (hydrogen atom),391.7
C-H,O=C[CH]CC(=O)CO + [H] (hydrogen atom),389.0
C-H,O=[C]CCC(=O)CO + [H] (hydrogen atom),379.1
C-O,[CH2]C(=O)CCC=O + [OH] (hydroxyl radical),378.7
C-C,[CH2]CC=O + O=[C]CO,368.4
C-C,[CH]=O (formyl radical) + [CH2]CC(=O)CO,356.8
C-C,O=[C]CCC=O + [CH2]O,351.3
C-H,O=CCCC(=O)[CH]O + [H] (hydrogen atom),340.5
C-C,[CH2]C=O + [CH2]C(=O)CO,329.6

CSc1cc(OC(C)=O)cc(Br)n1:

bond,radicals formed,enthalpy of homolysis (kJ/mol)
C-H,CSc1cc(OC(C)=O)[c]c(Br)n1 + [H] (hydrogen atom),482.2
C-H,CSc1[c]c(OC(C)=O)cc(Br)n1 + [H] (hydrogen atom),479.2
C-O,CSc1c[c]cc(Br)n1 + CC([O])=O,415.8
C-H,[CH2]C(=O)Oc1cc(Br)nc(SC)c1 + [H] (hydrogen atom),411.9
C-H,[CH2]Sc1cc(OC(C)=O)cc(Br)n1 + [H] (hydrogen atom),397.8
C-C,CSc1cc(O[C]=O)cc(Br)n1 + [CH3] (methyl radical),391.6
C-S,C[S] + CC(=O)Oc1c[c]nc(Br)c1,359.2
C-O,CSc1cc([O])cc(Br)n1 + C[C]=O (acetyl radical),346.7
C-Br,CSc1cc(OC(C)=O)c[c]n1 + [Br] (bromine atom),326.4
C-S,[CH3] (methyl radical) + CC(=O)Oc1cc([S])nc(Br)c1,313.0

N#Cc1ccc(CC(Cl)N=O)cc1:

bond,radicals formed,enthalpy of homolysis (kJ/mol)
C-C,[C]#N + O=NC(Cl)Cc1cc[c]cc1,559.2
C-H,N#Cc1[c]cc(CC(Cl)N=O)cc1 + [H] (hydrogen atom),479.5
C-H,N#Cc1c[c]c(CC(Cl)N=O)cc1 + [H] (hydrogen atom),475.3
C-C,N#Cc1cc[c]cc1 + [CH2]C(Cl)N=O,426.9
C-H,N#Cc1ccc([CH]C(Cl)N=O)cc1 + [H] (hydrogen atom),378.0
C-H,N#Cc1ccc(C[C](Cl)N=O)cc1 + [H] (hydrogen atom),291.7
C-Cl,N#Cc1ccc(C[CH]N=O)cc1 + [Cl] (chlorine atom),222.1
C-C,[CH2]c1ccc(C#N)cc1 + O=N[CH]Cl,202.7
C-N,N#Cc1ccc(C[CH]Cl)cc1 + [N]=O,152.2

C=Cc1cc(-c2ccccc2)no1:

bond,radicals formed,enthalpy of homolysis (kJ/mol)
C-C,[CH]=C (vinyl radical) + [c]1cc(-c2ccccc2)no1,521.1
C-C,C=Cc1c[c]no1 + [c]1ccccc1 (phenyl radical),516.4
C-H,C=Cc1[c]c(-c2ccccc2)no1 + [H] (hydrogen atom),504.9
C-H,C=Cc1cc(-c2cc[c]cc2)no1 + [H] (hydrogen atom),472.6
C-H,C=Cc1cc(-c2c[c]ccc2)no1 + [H] (hydrogen atom),471.9
C-H,[CH]=Cc1cc(-c2ccccc2)no1 + [H] (hydrogen atom),471.5
C-H,C=Cc1cc(-c2[c]cccc2)no1 + [H] (hydrogen atom),470.4
C-H,C=[C]c1cc(-c2ccccc2)no1 + [H] (hydrogen atom),442.7

Oc1cccnc1C1CC1:

bond,radicals formed,enthalpy of homolysis (kJ/mol)
C-H,Oc1c[c]cnc1C1CC1 + [H] (hydrogen atom),474.2
C-H,Oc1[c]ccnc1C1CC1 + [H] (hydrogen atom),470.4
C-O,[OH] (hydroxyl radical) + [c]1cccnc1C1CC1,461.0
C-H,Oc1cccnc1C1[CH]C1 + [H] (hydrogen atom),455.3
C-C,Oc1[c]nccc1 + [CH]1CC1,454.7
C-H,Oc1cc[c]nc1C1CC1 + [H] (hydrogen atom),452.1
C-H,Oc1cccnc1[C]1CC1 + [H] (hydrogen atom),410.8
O-H,[O]c1cccnc1C1CC1 + [H] (hydrogen atom),354.4